A distorted molecule: calculated positions (bohr) and forces (hartree/bohr, ±0.00018); atoms in the order of the SMILES, hydrogens last

CN(C)/C=C/Cc1ccc([N+](=O)[O-])cc1

Energy above the relaxed shape: 0.1854 hartree

atom x y z Fx Fy Fz
C1 -2.001 0.754 -6.797 -0.0010 -0.0644 0.0718
N2 -2.248 3.097 -5.411 0.0154 0.0109 0.0748
C3 -0.600 5.378 -6.211 0.0586 -0.1281 0.0851
C4 -2.194 2.732 -2.564 0.0131 0.1397 -0.1348
C5 -2.476 0.699 -1.476 -0.0214 -0.1264 0.1277
C6 -2.845 0.745 1.539 0.0362 -0.0357 -0.0182
C7 -0.671 -0.895 2.880 0.0460 0.0704 -0.0989
C8 -1.053 -2.730 4.493 -0.1010 -0.0506 0.0989
C9 0.629 -3.890 6.025 0.1087 -0.0530 0.0059
C10 3.478 -3.541 5.239 -0.1622 0.0328 0.0306
N11 5.292 -4.773 6.492 -0.0543 -0.0930 0.0836
O12 7.297 -4.454 5.814 0.1659 0.0355 -0.0521
O13 4.853 -6.411 8.134 -0.0278 0.0102 0.0026
C14 4.030 -1.627 3.672 -0.0303 0.0104 -0.0993
C15 1.901 -0.662 2.109 0.0131 0.0266 0.0357
H16 -3.500 -0.879 -6.205 0.0180 0.0521 -0.0169
H17 -0.293 -0.590 -6.419 -0.0097 0.0360 -0.0090
H18 -2.190 1.347 -8.606 -0.0033 -0.0010 -0.0638
H19 -1.017 6.880 -5.107 -0.0131 0.0452 0.0357
H20 -1.079 5.595 -7.939 -0.0252 0.0250 -0.1213
H21 1.525 4.776 -6.044 -0.0357 0.0173 -0.0036
H22 -2.085 4.542 -1.580 -0.0016 -0.0051 -0.0028
H23 -2.539 -1.204 -2.251 -0.0005 0.0078 -0.0039
H24 -4.594 -0.306 1.976 0.0027 0.0156 0.0015
H25 -2.737 2.722 2.263 -0.0070 -0.0177 -0.0048
H26 -3.111 -3.027 5.122 0.0276 0.0008 -0.0120
H27 0.391 -5.476 7.580 -0.0043 0.0403 -0.0382
H28 5.877 -1.450 2.723 -0.0071 0.0047 0.0190
H29 2.354 0.675 0.593 0.0001 -0.0061 0.0063